Bonds broken and formed, computed (isolated molecules, 298.15 K, bond dissociation enthalpies in kcal/mol, from a machine-learned potential, ±0.5 kcal/mol):

C=CCNC(=O)OCC(F)(F)F + hydrogen peroxide, OO -> C=C(O)CNC(=O)OCC(F)(F)F + water, O
Broken: C-H in C=CCNC(=O)OCC(F)(F)F 109.7, O-O in hydrogen peroxide, OO 50.1
Formed: C-O in C=C(O)CNC(=O)OCC(F)(F)F 111.1, H-O in water, O 118.6
ΔH = 159.8 - 229.7 = -69.9 kcal/mol

acetoxycyclopropane, CC(=O)OC1CC1 + bromine, BrBr -> CC(=O)OC1(Br)CC1 + hydrogen bromide, Br
Broken: C-H in acetoxycyclopropane, CC(=O)OC1CC1 107.0, Br-Br in bromine, BrBr 46.0
Formed: C-Br in CC(=O)OC1(Br)CC1 75.0, H-Br in hydrogen bromide, Br 87.2
ΔH = 153.0 - 162.2 = -9.2 kcal/mol

O=C(O)c1cccnn1 + hydrogen fluoride, F -> O=C(O)F + c1ccnnc1
Broken: C-C in O=C(O)c1cccnn1 103.1, F-H in hydrogen fluoride, F 136.3
Formed: C-F in O=C(O)F 121.6, C-H in c1ccnnc1 108.7
ΔH = 239.4 - 230.3 = 9.1 kcal/mol

CN(C)c1cccc(C=CC[N+](=O)[O-])c1 + methane, C -> CC=Cc1cccc(N(C)C)c1 + nitromethane, C[N+](=O)[O-]
Broken: C-C in CN(C)c1cccc(C=CC[N+](=O)[O-])c1 101.3, C-H in methane, C 104.7
Formed: C-C in CC=Cc1cccc(N(C)C)c1 101.3, C-H in nitromethane, C[N+](=O)[O-] 101.0
ΔH = 206.0 - 202.3 = 3.7 kcal/mol

CC(C)(C)c1cc(CN)[nH]n1 + methane, C -> ethylamine, CCN + CC(C)(C)c1cc[nH]n1
Broken: C-C in CC(C)(C)c1cc(CN)[nH]n1 103.8, C-H in methane, C 104.7
Formed: C-C in ethylamine, CCN 82.5, C-H in CC(C)(C)c1cc[nH]n1 119.1
ΔH = 208.5 - 201.6 = 6.9 kcal/mol